Tautomeric equilibria, computed (isolated molecules, 298.15 K, from a machine-learned potential, ±0.7 kcal/mol)

| tautomer A | tautomer B | ΔH (A to B) (kcal/mol) | ΔG (A to B) (kcal/mol) | B at equilibrium (%) |
| --- | --- | --- | --- | --- |
| CC(=O)Nc1nc2ccc(OC(C)=O)cc2[nH]1 | C=C(O)Oc1ccc2[nH]c(NC(C)=O)nc2c1 | 24.0 | 24.6 | <1 |
| CC(=O)Nc1nc2ccc(OC(C)=O)cc2[nH]1 | C=C(O)Oc1ccc2[nH]c(N=C(C)O)nc2c1 | 28.3 | 29.6 | <1 |
| CC(=O)Nc1nc2ccc(OC(C)=O)cc2[nH]1 | C=C(O)Nc1nc2ccc(OC(=C)O)cc2[nH]1 | 51.0 | 52.0 | <1 |
| CC(=O)Nc1nc2ccc(OC(C)=O)cc2[nH]1 | C=C(O)N=c1[nH]c2ccc(OC(=C)O)cc2[nH]1 | 53.1 | 54.2 | <1 |
| CC(=O)Nc1nc2ccc(S(C)(=O)=O)cc2[nH]1 | C=C(O)Nc1nc2cc(S(C)(=O)=O)ccc2[nH]1 | 26.2 | 26.3 | <1 |
| CC(=O)Nc1nc2ccc(S(C)(=O)=O)cc2[nH]1 | CC(=O)N=c1[nH]c2ccc(S(C)(=O)=O)cc2[nH]1 | 4.7 | 4.9 | <1 |
| CC(=O)Nc1nc2ccc(S(C)(=O)=O)cc2[nH]1 | CC(=O)Nc1nc2cc(S(C)(=O)=O)ccc2[nH]1 | 0.2 | 0.3 | 36 |
| CC(=O)Nc1nc2ccc(S(C)(=O)=O)cc2[nH]1 | CC(O)=Nc1nc2cc(S(C)(=O)=O)ccc2[nH]1 | 4.8 | 5.5 | <1 |
| CC(=O)Nc1nc2ccc(S)cc2[nH]1 | CC(=O)N=c1[nH]c2c([nH]1)CC(=S)C=C2 | 27.7 | 28.3 | <1 |
| CC(=O)Nc1nc2ccc(S)cc2[nH]1 | C=C(O)N=c1[nH]c2ccc(S)cc2[nH]1 | 29.0 | 29.5 | <1 |
| CC(=O)Nc1nc2ccc(S)cc2[nH]1 | CC(O)=Nc1nc2c([nH]1)CC(=S)C=C2 | 25.2 | 26.6 | <1 |
| CC(=O)Nc1nc2ccc(S)cc2[nH]1 | CC(=O)N=c1[nH]c2ccc(S)cc2[nH]1 | 3.9 | 4.0 | <1 |